Calculated isomers of C9H16O2 (gas phase, 298.15 K, ±0.2 kcal/mol)

isomer: relative enthalpy (kcal/mol)
CC(C)(C)/C=C/OC[C@@H]1CO1: 0.0
CC(C)(C)/C=C\OC[C@@H]1CO1: 2.0